One bond to hydrogen stretched or pressed: computed positions (nm) and forces (kJ/mol/nm, ±9); atoms in the order of the SMILES, hydrogens last

molecule	bond	relaxed length (nm)	length (nm)	force on H, away from its neighbour (kJ/mol/nm)	energy above the relaxed shape (kJ/mol)
CS(=O)(=O)[C@@H]1C[C@H]1CCO	O10–H22	0.0964	0.1157	-4698	57.0

CS(=O)(=O)[C@@H]1C[C@H]1CCO

22
positions, forces
C 0.0982 0.0574 -0.2942 7 -4 0
S 0.1212 0.0580 -0.1195 -257 250 -35
O 0.1613 0.1898 -0.0798 33 -64 -7
O 0.2042 -0.0548 -0.0856 120 -186 90
C -0.0362 0.0246 -0.0530 26 1 -12
C -0.1286 0.1344 -0.0087 -3 29 -5
C -0.0498 0.0584 0.0934 8 -11 3
C -0.1086 -0.0468 0.1831 -13 -8 31
C -0.0057 -0.1539 0.2180 136 84 -96
O 0.0376 -0.2275 0.1051 3221 2345 -2367
H 0.0619 -0.0403 -0.3249 -1 -3 2
H 0.1959 0.0770 -0.3378 11 -1 -11
H 0.0282 0.1363 -0.3206 21 -17 21
H -0.0766 -0.0702 -0.0854 3 -19 7
H -0.0975 0.2358 -0.0287 -5 -4 5
H -0.2342 0.1139 -0.0182 13 1 -3
H 0.0342 0.1134 0.1344 -5 2 1
H -0.1447 -0.0010 0.2756 -7 11 -14
H -0.1940 -0.0940 0.1341 5 5 -4
H 0.0793 -0.1078 0.2691 -20 16 45
H -0.0501 -0.2261 0.2865 -14 -22 -9
H 0.1172 -0.1663 0.0476 -3277 -2405 2358